## Calculated bond strengths of SC1CCCC(Cl)O1 (gas phase, 298.15 K, some bonds left out, ±1.9 kJ/mol)

bond	radicals formed	bond dissociation enthalpy (kJ/mol)
C-S	sulfanyl radical, [SH] + ClC1CCC[CH]O1	305.9
C-Cl	SC1CCC[CH]O1 + chlorine atom, [Cl]	355.0
S-H	[S]C1CCCC(Cl)O1 + hydrogen atom, [H]	367.0
C-H	S[C]1CCCC(Cl)O1 + hydrogen atom, [H]	390.8
C-H	SC1[CH]CCC(Cl)O1 + hydrogen atom, [H]	421.3
C-H	SC1C[CH]CC(Cl)O1 + hydrogen atom, [H]	417.3
C-H	SC1CCC[C](Cl)O1 + hydrogen atom, [H]	405.3